Conformers (computed, gas phase, atoms numbered as in the SMILES, hydrogens last, ±0.4 kJ/mol)

**c1cc(CC[C@H]2CCCC[C@H]3CCCCC[C@@H]32)c2ccnnc2c1**

{"conformer": "1", "shape": "C2-C3-C4-C5 -105°; C3-C4-C5-C6 63°; C4-C5-C6-C7 87°", "relative_energy_kj_per_mol": 0.00}
{"conformer": "2", "shape": "C2-C3-C4-C5 -103°; C3-C4-C5-C6 67°; C4-C5-C6-C7 74°", "relative_energy_kj_per_mol": 5.10}
{"conformer": "3", "shape": "C2-C3-C4-C5 -102°; C3-C4-C5-C6 180°; C4-C5-C6-C7 74°", "relative_energy_kj_per_mol": 5.32}
{"conformer": "4", "shape": "C2-C3-C4-C5 103°; C3-C4-C5-C6 -60°; C4-C5-C6-C7 95°", "relative_energy_kj_per_mol": 5.99}
{"conformer": "5", "shape": "C2-C3-C4-C5 -80°; C3-C4-C5-C6 -64°; C4-C5-C6-C7 92°", "relative_energy_kj_per_mol": 10.18}

**c1cc(CC[C@H]2CCCC[C@@H]3CCCCC[C@@H]32)c2ccnnc2c1**

{"conformer": "1", "shape": "C2-C3-C4-C5 64°; C3-C4-C5-C6 82°; C4-C5-C6-C7 163°", "relative_energy_kj_per_mol": 0.00}
{"conformer": "2", "shape": "C2-C3-C4-C5 -102°; C3-C4-C5-C6 -172°; C4-C5-C6-C7 74°", "relative_energy_kj_per_mol": 1.23}
{"conformer": "3", "shape": "C2-C3-C4-C5 -106°; C3-C4-C5-C6 55°; C4-C5-C6-C7 66°", "relative_energy_kj_per_mol": 2.56}
{"conformer": "4", "shape": "C2-C3-C4-C5 -99°; C3-C4-C5-C6 179°; C4-C5-C6-C7 73°", "relative_energy_kj_per_mol": 5.17}
{"conformer": "5", "shape": "C2-C3-C4-C5 -3°; C3-C4-C5-C6 -179°; C4-C5-C6-C7 76°", "relative_energy_kj_per_mol": 5.34}

**CP(C)c1cccnc1Cl**

{"conformer": "1", "shape": "C1-P2-C4-C5 7°", "relative_energy_kj_per_mol": 0.00}
{"conformer": "2", "shape": "C1-P2-C4-C5 -128°", "relative_energy_kj_per_mol": 7.71}
{"conformer": "3", "shape": "C1-P2-C4-C5 -50°", "relative_energy_kj_per_mol": 9.61}

**C=CN1C=CCC1**

{"conformer": "1", "shape": "C1-C2-N3-C4 159°", "relative_energy_kj_per_mol": 0.00}
{"conformer": "2", "shape": "C1-C2-N3-C4 -11°", "relative_energy_kj_per_mol": 9.43}

**CC(C)(C)NCOC(=O)c1cc(Br)cc(F)n1**

{"conformer": "1", "shape": "C1-C2-N5-C6 75°; C2-N5-C6-O7 -62°; N5-C6-O7-C8 -69°; C6-O7-C8-O9 -2°; O7-C8-C10-C11 -10°", "relative_energy_kj_per_mol": 0.00}
{"conformer": "2", "shape": "C1-C2-N5-C6 42°; C2-N5-C6-O7 62°; N5-C6-O7-C8 177°; C6-O7-C8-O9 -1°; O7-C8-C10-C11 173°", "relative_energy_kj_per_mol": 0.45}
{"conformer": "3", "shape": "C1-C2-N5-C6 -174°; C2-N5-C6-O7 73°; N5-C6-O7-C8 -174°; C6-O7-C8-O9 -1°; O7-C8-C10-C11 179°", "relative_energy_kj_per_mol": 2.84}
{"conformer": "4", "shape": "C1-C2-N5-C6 177°; C2-N5-C6-O7 -99°; N5-C6-O7-C8 -77°; C6-O7-C8-O9 -6°; O7-C8-C10-C11 175°", "relative_energy_kj_per_mol": 7.69}
{"conformer": "5", "shape": "C1-C2-N5-C6 167°; C2-N5-C6-O7 67°; N5-C6-O7-C8 179°; C6-O7-C8-O9 1°; O7-C8-C10-C11 1°", "relative_energy_kj_per_mol": 7.93}

**CC(=O)[C@H]1C[C@H](CN[C@H]2C[C@H]3NCN[C@@H]3O2)CCCN1**

{"conformer": "1", "shape": "C1-C2-C4-C5 -125°; C5-C6-C7-N8 66°; C6-C7-N8-C9 76°; C7-N8-C9-C10 170°", "relative_energy_kj_per_mol": 0.00}
{"conformer": "2", "shape": "C1-C2-C4-C5 47°; C5-C6-C7-N8 51°; C6-C7-N8-C9 68°; C7-N8-C9-C10 172°; hydrogen bond N20-H···O3 2.11 Å", "relative_energy_kj_per_mol": 4.26}